Enthalpies of isomers of C16H27NOS, computed (isolated molecules, 298.15 K, from a machine-learned potential, ±0.3 kcal/mol)

isomer: relative enthalpy (kcal/mol)
C(/CCC1COC1)=N\[C@H]1CSC[C@H]2CCCCC[C@@H]21: 0.0
C(/CCC1COC1)=N/[C@H]1CSC[C@H]2CCCCC[C@@H]21: 4.0
C(/CCC1COC1)=N/[C@H]1CSC[C@H]2CCCCC[C@H]21: 4.6
C(/CCC1COC1)=N/[C@H]1CSC[C@@H]2CCCCC[C@@H]21: 6.5